Geometry, calculated (isolated molecules, Å, at the energy minimum):

C=C[C@@H]1CCCCC[C@H]1NC(=O)Nc1ccco1, C14H20N2O2:

Rotational constants (GHz): 0.720, 0.247, 0.210

38
C=C[C@@H]1CCCCC[C@H]1NC(=O)Nc1ccco1
C 0.6973 2.3602 -1.7192
C 1.3641 1.3221 -1.2161
C 1.1994 0.8001 0.1815
C 2.5006 1.0018 0.9717
C 2.3444 0.8318 2.4842
C 2.5345 -0.5938 3.0032
C 1.9220 -1.6864 2.1259
C 0.5735 -1.3349 1.4982
C 0.7142 -0.6540 0.1362
N -0.5668 -0.6620 -0.5644
C -1.0087 -1.8114 -1.1414
O -0.4814 -2.8995 -1.0038
N -2.1515 -1.6783 -1.9309
C -3.0034 -0.5882 -1.9360
C -4.3089 -0.4296 -1.6047
C -4.6316 0.9341 -1.9050
C -3.4948 1.4990 -2.3729
O -2.4873 0.5800 -2.4180
H 0.8575 2.6976 -2.7329
H -0.0262 2.9020 -1.1220
H 2.0822 0.7965 -1.8395
H 0.4208 1.3935 0.6768
H 3.2794 0.3372 0.5849
H 2.8362 2.0187 0.7639
H 1.3550 1.1988 2.7681
H 3.0592 1.4799 2.9934
H 2.1066 -0.6526 4.0062
H 3.6018 -0.7963 3.1151
H 1.8191 -2.5922 2.7239
H 2.6145 -1.9440 1.3204
H 0.0108 -2.2504 1.3257
H -0.0259 -0.7068 2.1633
H 1.4296 -1.2429 -0.4496
H -0.8523 0.2007 -1.0004
H -2.5192 -2.5628 -2.2341
H -4.9490 -1.1845 -1.1850
H -5.5777 1.4264 -1.7710
H -3.2380 2.4900 -2.6957

C=C[C@@H]1CCCCC[C@@H]1S[C@@H](CO)c1ccccc1, C17H24OS:

Rotational constants (GHz): 0.442, 0.252, 0.193

43
C=C[C@@H]1CCCCC[C@@H]1S[C@@H](CO)c1ccccc1
C 3.7539 -0.6905 -2.1262
C 2.4461 -0.4419 -2.1676
C 1.3899 -1.3542 -1.6166
C 0.5553 -1.9042 -2.7870
C -0.8107 -2.4984 -2.4361
C -1.9318 -1.4590 -2.4298
C -1.8852 -0.4347 -1.3005
C -0.5475 0.2803 -1.1089
C 0.5260 -0.6613 -0.5466
S 1.6523 0.1445 0.6398
C 0.6039 0.1518 2.1305
C 1.5445 0.2741 3.3310
O 2.3961 -0.8419 3.4627
C -0.4482 1.2279 2.1485
C -1.7770 0.8961 2.4040
C -2.7608 1.8802 2.4441
C -2.4207 3.2112 2.2376
C -1.0938 3.5523 1.9884
C -0.1155 2.5679 1.9415
H 4.4707 -0.0063 -2.5569
H 4.1390 -1.5851 -1.6539
H 2.0937 0.4670 -2.6469
H 1.8927 -2.1891 -1.1216
H 0.4025 -1.1066 -3.5199
H 1.1727 -2.6511 -3.2882
H -1.0584 -3.2528 -3.1847
H -0.7683 -3.0251 -1.4782
H -2.8957 -1.9707 -2.3918
H -1.9010 -0.9315 -3.3880
H -2.1428 -0.9237 -0.3554
H -2.6626 0.3115 -1.4766
H -0.2058 0.7192 -2.0502
H -0.6974 1.1097 -0.4206
H 0.0249 -1.4407 0.0328
H 0.1240 -0.8275 2.1902
H 2.1145 1.2069 3.2549
H 0.9457 0.3217 4.2394
H 2.8044 -0.9863 2.6023
H -2.0445 -0.1410 2.5649
H -3.7886 1.6056 2.6357
H -3.1820 3.9778 2.2670
H -0.8230 4.5859 1.8241
H 0.9086 2.8319 1.7129

C=C[C@@H]1CCCCC[C@@H]1S[C@H](CO)c1ccccc1, C17H24OS:

Rotational constants (GHz): 0.549, 0.209, 0.184

43
C=C[C@@H]1CCCCC[C@@H]1S[C@H](CO)c1ccccc1
C -2.6440 -2.8434 1.5678
C -2.1663 -1.7551 0.9658
C -1.6665 -0.5349 1.6802
C -2.5930 0.6459 1.3497
C -2.0794 2.0518 1.6681
C -1.2511 2.1854 2.9463
C 0.2283 1.8779 2.7251
C 0.5727 0.4108 2.5020
C -0.1681 -0.3239 1.3821
S 0.0886 0.4015 -0.2793
C 1.2936 -0.7866 -0.9796
C 2.6289 -0.7004 -0.2442
O 3.1337 0.6134 -0.1423
C 1.3558 -0.5479 -2.4696
C 2.4359 0.0852 -3.0824
C 2.4540 0.2600 -4.4641
C 1.3959 -0.1866 -5.2446
C 0.3106 -0.8131 -4.6381
C 0.2929 -0.9889 -3.2618
H -2.7004 -2.9075 2.6471
H -2.9939 -3.6942 1.0012
H -2.1278 -1.7116 -0.1193
H -1.7262 -0.7325 2.7552
H -3.5251 0.4673 1.8895
H -2.8447 0.6020 0.2876
H -1.4752 2.4185 0.8343
H -2.9457 2.7131 1.7210
H -1.6590 1.5492 3.7379
H -1.3305 3.2117 3.3081
H 0.5731 2.4631 1.8679
H 0.8051 2.2226 3.5855
H 1.6467 0.3325 2.3173
H 0.3738 -0.1457 3.4243
H 0.2738 -1.3208 1.3126
H 0.8770 -1.7825 -0.8079
H 3.3736 -1.2876 -0.7828
H 2.5112 -1.1443 0.7496
H 2.3740 1.1814 0.0403
H 3.2562 0.4491 -2.4811
H 3.2987 0.7505 -4.9273
H 1.4140 -0.0484 -6.3163
H -0.5182 -1.1643 -5.2366
H -0.5530 -1.4723 -2.7892

C=C[C@@H]1CCCCC[C@H]1S[C@@H](CO)c1ccccc1, C17H24OS:

Rotational constants (GHz): 0.471, 0.237, 0.222

43
C=C[C@@H]1CCCCC[C@H]1S[C@@H](CO)c1ccccc1
C 2.4411 -0.0593 2.7650
C 1.2955 0.4362 2.2982
C -0.0534 -0.2355 2.3084
C -0.0181 -1.6584 2.8658
C 0.5521 -2.7257 1.9261
C -0.5232 -3.3897 1.0721
C -1.1528 -2.4831 0.0220
C -1.7331 -1.1648 0.5385
C -0.6647 -0.1278 0.8898
S -1.3146 1.5691 0.7540
C -1.4174 1.7516 -1.0505
C -1.9316 3.1654 -1.3275
O -2.1626 3.3716 -2.7065
C -0.1044 1.5023 -1.7469
C -0.0431 0.6177 -2.8218
C 1.1555 0.4004 -3.4980
C 2.3063 1.0701 -3.1035
C 2.2543 1.9572 -2.0306
C 1.0591 2.1709 -1.3571
H 2.5120 -1.0356 3.2238
H 3.3539 0.5144 2.6936
H 1.3051 1.4201 1.8414
H -0.6994 0.3480 2.9772
H 0.5535 -1.6282 3.7941
H -1.0292 -1.9527 3.1544
H 1.0438 -3.4970 2.5219
H 1.3258 -2.2926 1.2867
H -1.3066 -3.7664 1.7367
H -0.1006 -4.2610 0.5672
H -1.9464 -3.0375 -0.4833
H -0.4070 -2.2468 -0.7441
H -2.3923 -1.3285 1.3948
H -2.3622 -0.7483 -0.2493
H 0.1444 -0.2046 0.1580
H -2.1602 1.0518 -1.4365
H -2.8885 3.3128 -0.8311
H -1.2219 3.8968 -0.9297
H -1.3256 3.2575 -3.1648
H -0.9407 0.0972 -3.1311
H 1.1866 -0.2906 -4.3284
H 3.2384 0.9024 -3.6240
H 3.1479 2.4773 -1.7155
H 1.0244 2.8432 -0.5097

C=C[C@@H]1CCCCC[C@H]1S[C@H](CO)c1ccccc1, C17H24OS:

Rotational constants (GHz): 0.435, 0.249, 0.201

43
C=C[C@@H]1CCCCC[C@H]1S[C@H](CO)c1ccccc1
C 1.0632 2.6541 -1.9171
C 1.5087 1.4359 -1.6077
C 0.8454 0.1302 -1.9618
C -0.1946 0.2862 -3.0768
C -0.6013 -1.0373 -3.7276
C -1.8078 -1.7207 -3.0857
C -1.8334 -1.6471 -1.5603
C -0.4768 -1.8435 -0.8794
C 0.3013 -0.5383 -0.6826
S 1.6537 -0.8721 0.5079
C 1.4411 0.5210 1.6644
C 2.6698 0.5418 2.5713
O 3.8589 0.8210 1.8626
C 0.1613 0.4342 2.4512
C -0.7081 1.5231 2.4760
C -1.8820 1.4788 3.2235
C -2.1948 0.3424 3.9584
C -1.3323 -0.7508 3.9380
C -0.1656 -0.7075 3.1862
H 0.1585 2.8136 -2.4871
H 1.6087 3.5334 -1.6054
H 2.4240 1.3508 -1.0330
H 1.6297 -0.5324 -2.3479
H -1.0771 0.8176 -2.7087
H 0.2540 0.9287 -3.8357
H 0.2590 -1.7107 -3.7050
H -0.8202 -0.8710 -4.7832
H -2.7261 -1.2722 -3.4708
H -1.8233 -2.7668 -3.3987
H -2.5301 -2.3992 -1.1881
H -2.2393 -0.6837 -1.2409
H -0.6366 -2.2623 0.1140
H 0.1341 -2.5685 -1.4256
H -0.3621 0.1676 -0.1738
H 1.4421 1.4405 1.0776
H 2.7416 -0.4063 3.1151
H 2.5499 1.3397 3.3025
H 3.9119 0.1967 1.1324
H -0.4649 2.4089 1.9027
H -2.5493 2.3292 3.2283
H -3.1056 0.3039 4.5386
H -1.5733 -1.6399 4.5037
H 0.4878 -1.5690 3.1485

C=C[C@@H]1CCCCN1CBr, C8H14BrN:

Rotational constants (GHz): 1.306, 0.651, 0.489

24
C=C[C@@H]1CCCCN1CBr
C -0.6760 -2.5923 -1.5962
C -1.0149 -1.3969 -1.1186
C -0.2037 -0.6374 -0.1148
C -1.0239 -0.4294 1.1575
C -0.2847 0.4154 2.1842
C 0.1298 1.7377 1.5567
C 0.9471 1.4839 0.3049
N 0.2095 0.6658 -0.6558
C 0.8001 0.6216 -1.9124
Br 2.6150 -0.3535 -1.9674
H -1.3158 -3.1238 -2.2859
H 0.2544 -3.0644 -1.3101
H -1.9437 -0.9271 -1.4264
H 0.6974 -1.2200 0.1275
H -1.9617 0.0621 0.8844
H -1.2742 -1.4099 1.5631
H -0.9128 0.5815 3.0596
H 0.6064 -0.1201 2.5233
H 0.7218 2.3323 2.2529
H -0.7582 2.3174 1.2957
H 1.2029 2.4210 -0.1895
H 1.8889 0.9827 0.5680
H 0.2294 0.0467 -2.6279
H 1.0668 1.6067 -2.2727